Distorted molecules: computed positions (Å) and forces (eV/Å, ±0.009); atoms in the order of the SMILES, hydrogens last

**COC(=O)[C@H]1CCN([N+](=O)[O-])C1**

Energy above the relaxed shape: 6.863 eV

C1: at (3.546, 0.143, 0.257); force (-7.668, -2.654, -12.157)
O2: at (2.154, 0.542, 0.496); force (4.290, -0.558, 9.890)
C3: at (1.194, 0.827, -0.160); force (-1.053, -3.834, -11.399)
O4: at (1.501, 0.527, -1.438); force (-3.255, 2.344, 2.547)
C5: at (-0.216, 1.018, 0.371); force (0.629, 1.515, -1.758)
C6: at (-1.246, 1.284, -0.786); force (0.451, -1.209, 1.357)
C7: at (-1.659, -0.262, -1.048); force (1.750, 2.872, -3.575)
N8: at (-1.261, -0.965, 0.133); force (-1.782, -1.333, -4.559)
N9: at (-2.121, -1.985, 0.320); force (11.112, 4.975, 18.997)
O10: at (-2.854, -2.462, -0.269); force (-10.587, -6.517, -11.523)
O11: at (-1.995, -2.316, 1.733); force (-0.158, 0.665, -4.024)
C12: at (-0.794, -0.162, 1.141); force (1.888, 2.495, 2.803)
H13: at (3.444, -0.988, -0.372); force (0.481, 3.344, 1.856)
H14: at (3.770, 0.863, -0.470); force (1.738, 0.751, -0.649)
H15: at (3.905, 0.030, 1.080); force (4.530, -0.751, 9.313)
H16: at (-0.043, 1.925, 0.899); force (-0.678, 0.644, 1.352)
H17: at (-0.758, 1.777, -1.636); force (-0.379, -0.376, 0.197)
H18: at (-2.005, 1.963, -0.298); force (0.287, -1.091, -0.929)
H19: at (-1.088, -0.588, -2.038); force (-1.041, 0.421, 2.246)
H20: at (-2.706, -0.374, -1.230); force (-0.675, -0.077, -0.096)
H21: at (0.082, -0.562, 1.614); force (-0.116, -0.813, 0.850)
H22: at (-1.510, 0.235, 1.906); force (0.238, -0.813, -0.739)

**[SiH3]/C=C/C=C\C=C/Cl**

Energy above the relaxed shape: 3.494 eV

Si1: at (-3.219, 1.382, -0.926); force (4.780, 1.145, 0.154)
C2: at (-2.041, -0.047, -0.895); force (5.846, 0.253, 2.117)
C3: at (-0.639, -0.149, -0.410); force (-5.724, 8.596, 1.295)
C4: at (0.207, -1.179, -0.223); force (-4.751, -3.316, -3.399)
C5: at (1.333, -1.248, 0.286); force (10.693, 1.160, 4.444)
C6: at (2.151, 0.026, 0.939); force (-4.015, -4.227, -2.635)
C7: at (3.371, -0.087, 1.323); force (-0.585, 0.413, 0.017)
Cl8: at (4.191, -1.463, 1.429); force (2.249, -3.462, 0.076)
H9: at (-3.360, 1.638, -2.308); force (-0.956, 0.363, -1.153)
H10: at (-2.387, 2.563, -0.318); force (-0.883, -0.843, -0.488)
H11: at (-4.191, 1.042, -0.057); force (-2.749, -0.517, 1.473)
H12: at (-2.220, -0.982, -1.277); force (-1.361, -2.233, -1.160)
H13: at (-0.258, 0.948, 0.162); force (-1.038, -3.088, -1.836)
H14: at (-0.104, -2.115, -0.635); force (-0.556, -0.648, -0.466)
H15: at (2.027, -2.189, 0.196); force (-1.768, 1.851, 0.403)
H16: at (1.641, 0.919, 1.007); force (-0.793, 1.769, -0.008)
H17: at (3.886, 0.703, 1.667); force (1.613, 2.786, 1.166)

**COC(=O)CC(=O)[C@H](O)CC(=O)O**

Energy above the relaxed shape: 4.197 eV

C1: at (0.472, -3.554, -0.679); force (3.417, -3.441, 0.854)
O2: at (0.037, -2.543, -1.418); force (-3.678, 2.877, -2.107)
C3: at (-0.695, -1.544, -0.739); force (4.573, -3.102, -4.715)
O4: at (-0.639, -1.500, 0.391); force (-1.116, 0.164, 7.380)
C5: at (-1.057, -0.581, -1.659); force (-11.001, 2.678, 4.160)
C6: at (-1.373, 0.843, -0.982); force (8.205, -4.655, -0.081)
O7: at (-2.420, 1.196, -0.813); force (-8.297, 3.318, 0.940)
C8: at (-0.128, 1.497, -0.346); force (-0.434, -0.436, -2.086)
O9: at (0.941, 0.666, -0.791); force (0.983, 2.483, 0.537)
C10: at (-0.223, 1.529, 1.103); force (-0.777, 1.955, 4.377)
C11: at (0.882, 2.297, 1.851); force (6.189, 0.590, -4.745)
O12: at (1.999, 2.449, 1.088); force (-4.952, -0.247, 4.402)
O13: at (0.825, 2.704, 3.137); force (-1.033, -0.991, -1.545)
H14: at (0.991, -4.236, -1.525); force (-1.291, 0.826, 2.449)
H15: at (1.305, -3.106, -0.080); force (-0.435, -1.058, 0.214)
H16: at (-0.262, -4.098, 0.024); force (0.929, 0.835, -1.381)
H17: at (-2.208, -0.885, -1.979); force (2.770, 0.654, 0.329)
H18: at (-0.539, -0.454, -2.407); force (5.359, 0.561, -7.431)
H19: at (-0.148, 2.545, -0.696); force (0.618, -0.362, -0.314)
H20: at (1.669, 1.265, -0.485); force (0.056, -1.178, -0.326)
H21: at (-0.147, 0.575, 1.582); force (-0.382, -0.973, -0.019)
H22: at (-1.151, 2.022, 1.458); force (0.019, -0.581, -0.402)
H23: at (1.696, 2.947, 3.466); force (0.278, 0.083, -0.490)

**C=CO[C@H](/C=C\C#CC)c1ccncc1**

Energy above the relaxed shape: 0.584 eV

C1: at (-0.834, 2.267, -2.052); force (-0.898, -0.648, 0.724)
C2: at (-1.954, 1.705, -1.547); force (1.201, 1.085, -0.936)
O3: at (-2.042, 0.670, -0.724); force (-0.164, -1.345, 1.364)
C4: at (-0.840, 0.067, -0.286); force (1.850, 0.280, -0.491)
C5: at (-0.265, -0.813, -1.378); force (1.631, -0.033, -0.901)
C6: at (1.049, -0.809, -1.785); force (-0.866, 0.758, 1.062)
C7: at (2.072, 0.074, -1.221); force (-3.936, -3.414, -2.112)
C8: at (2.870, 0.779, -0.735); force (3.224, 2.664, 1.308)
C9: at (3.904, 1.689, -0.240); force (-0.180, -0.582, 1.434)
C10: at (-1.038, -0.775, 0.923); force (-3.335, -0.851, 1.462)
C11: at (-0.023, -1.401, 1.643); force (1.366, 2.188, -3.271)
C12: at (-0.260, -2.147, 2.708); force (-1.048, -2.228, 3.190)
N13: at (-1.496, -2.394, 3.209); force (-0.132, 0.480, -0.599)
C14: at (-2.511, -1.817, 2.540); force (-0.558, -0.595, 0.517)
C15: at (-2.374, -1.030, 1.406); force (2.910, 0.162, -0.065)
H16: at (-1.000, 3.133, -2.658); force (0.297, 0.228, -0.274)
H17: at (0.157, 1.891, -1.811); force (-0.210, 0.307, -0.271)
H18: at (-2.941, 2.059, -1.775); force (-0.194, 0.229, -0.162)
H19: at (-0.067, 0.840, -0.003); force (-0.772, -0.472, -0.462)
H20: at (-0.926, -1.520, -1.897); force (0.051, 0.401, 0.449)
H21: at (1.346, -1.499, -2.564); force (0.082, 0.068, 0.057)
H22: at (3.736, 1.800, 0.865); force (0.349, 0.125, -0.984)
H23: at (4.915, 1.284, -0.389); force (-0.422, 0.133, -0.027)
H24: at (3.822, 2.656, -0.709); force (0.021, 0.274, -0.109)
H25: at (0.988, -1.263, 1.274); force (0.106, -0.069, 0.175)
H26: at (0.539, -2.641, 3.278); force (-0.219, 0.344, -0.429)
H27: at (-3.533, -2.025, 2.916); force (0.821, 0.133, -0.135)
H28: at (-3.194, -0.570, 0.941); force (-0.972, 0.381, -0.514)

**Nc1ccc([C@H](F)CC(=O)O)cc1**

Energy above the relaxed shape: 1.824 eV

N1: at (-2.618, 2.939, 0.256); force (-0.182, -1.293, 0.824)
C2: at (-1.693, 1.876, 0.464); force (0.309, -2.900, 0.120)
C3: at (-2.068, 0.448, 0.246); force (-3.258, 7.650, -0.554)
C4: at (-1.162, -0.464, 0.281); force (0.986, -4.794, 0.429)
C5: at (0.114, -0.270, 0.680); force (0.799, 0.659, -0.252)
C6: at (1.089, -1.336, 0.719); force (2.008, -2.692, 1.851)
F7: at (1.933, -1.186, 1.866); force (-0.424, 0.249, -0.163)
C8: at (2.091, -1.502, -0.397); force (-0.760, 2.438, -1.396)
C9: at (1.353, -1.868, -1.623); force (-0.485, -2.257, -3.249)
O10: at (0.314, -2.540, -1.725); force (2.577, 2.181, 0.272)
O11: at (2.146, -1.557, -2.837); force (-3.874, -1.482, 1.381)
C12: at (0.475, 1.011, 0.974); force (5.121, -1.746, 0.654)
C13: at (-0.326, 2.034, 0.878); force (-4.777, 6.077, -0.843)
H14: at (-2.386, 3.692, 0.888); force (-0.152, 0.230, -0.112)
H15: at (-3.599, 2.630, 0.453); force (1.359, 0.404, -0.338)
H16: at (-3.088, 0.305, -0.083); force (-0.029, -0.414, 0.113)
H17: at (-1.505, -1.467, 0.154); force (0.050, -0.676, -0.424)
H18: at (0.640, -2.324, 0.878); force (-0.362, 0.344, -0.116)
H19: at (2.879, -2.236, -0.292); force (0.042, -0.034, 0.563)
H20: at (2.504, -0.494, -0.651); force (0.216, -0.825, 0.470)
H21: at (1.463, -1.947, -3.485); force (1.756, 0.866, 0.821)
H22: at (1.553, 1.172, 1.230); force (-1.085, -0.017, -0.024)
H23: at (-0.058, 3.143, 1.035); force (0.164, -1.966, -0.025)

**CC(C)c1ccc(C2CCC2)s1**

Energy above the relaxed shape: 5.051 eV

C1: at (2.007, 1.227, 2.786); force (-6.977, 9.326, 3.509)
C2: at (0.356, 1.177, 2.766); force (0.303, -0.779, 1.751)
C3: at (-0.057, -0.050, 3.576); force (5.073, -1.624, 1.381)
C4: at (-0.341, 1.048, 1.494); force (2.092, -1.080, -4.943)
C5: at (-1.017, 1.918, 0.623); force (1.509, -2.687, 4.211)
C6: at (-1.260, 1.339, -0.572); force (-4.372, 4.176, -6.793)
C7: at (-0.660, 0.288, -1.094); force (1.739, 0.406, 6.564)
C8: at (-0.744, -0.313, -2.298); force (4.443, -7.068, -1.924)
C9: at (0.618, -0.703, -3.054); force (2.485, -0.304, 0.054)
C10: at (0.028, -2.048, -3.540); force (-2.312, 1.982, -3.052)
C11: at (-0.984, -1.951, -2.406); force (0.832, 0.293, 2.023)
S12: at (0.289, -0.347, 0.348); force (-0.943, 1.065, 0.229)
H13: at (2.352, 0.439, 2.506); force (3.738, -9.256, -3.720)
H14: at (2.215, 2.049, 2.145); force (0.885, 0.600, -0.345)
H15: at (2.329, 1.381, 3.814); force (-0.100, 0.388, -0.032)
H16: at (-0.246, 2.006, 3.234); force (1.452, -0.052, 0.004)
H17: at (0.447, -1.069, 3.178); force (-1.264, 2.359, 0.811)
H18: at (-1.048, -0.116, 3.613); force (-4.120, -0.722, -0.257)
H19: at (0.227, 0.064, 4.674); force (0.125, -0.171, -1.316)
H20: at (-1.500, 2.657, 1.147); force (-1.182, 2.242, 0.178)
H21: at (-1.965, 1.960, -1.487); force (1.814, -1.590, 2.951)
H22: at (-1.339, 0.018, -3.002); force (-3.197, 2.494, -3.056)
H23: at (1.499, -1.021, -2.354); force (-1.692, 1.096, -0.698)
H24: at (1.068, 0.006, -3.831); force (-0.807, -0.837, 1.084)
H25: at (-0.446, -1.879, -4.650); force (0.727, -0.396, 2.632)
H26: at (0.576, -2.949, -3.630); force (0.918, -0.579, 0.194)
H27: at (-0.486, -2.462, -1.473); force (-1.291, 0.977, -1.546)
H28: at (-2.025, -2.233, -2.546); force (0.120, -0.258, 0.105)